# Calculated electron affinities of radicals (isolated molecules, 298.15 K, ±0.5 kcal/mol)

radical	anion	electron affinity (kcal/mol)
OCC1CC[N]C1	OCC1CC[N-]C1	30.7
[O]CC1CCNC1	[O-]CC1CCNC1	45.0
[O]CN1CCC(C2CC2)C1	[O-]CN1CCC(C2CC2)C1	48.3
[O]CN1CCC(Cc2ccccc2)C1	[O-]CN1CCC(Cc2ccccc2)C1	49.4
[O]CN1CCC(c2ccccc2)C1	[O-]CN1CCC(c2ccccc2)C1	51.5
[O]CC1CCN(c2ccccc2)C1	[O-]CC1CCN(c2ccccc2)C1	52.0
[O]C1CCN(CO)C1	[O-]C1CCN(CO)C1	60.9
[O]CN1CCC(O)C1	[O-]CN1CCC(O)C1	64.7